**Computed conformers (gas phase, atoms numbered as in the SMILES, hydrogens last, from a machine-learned potential, ±0.4 kJ/mol)**

CC(=O)C[C@H]1C[C@H]1/C=C/CC#N

{"conformer": "1", "shape": "C1-C2-C4-C5 159°; C2-C4-C5-C6 -144°; C6-C7-C8-C9 -153°; C8-C9-C10-C11 9°", "energy_above_the_lowest_kj_per_mol": 0.0}
{"conformer": "2", "shape": "C1-C2-C4-C5 175°; C2-C4-C5-C6 -143°; C6-C7-C8-C9 -8°; C8-C9-C10-C11 -108°", "energy_above_the_lowest_kj_per_mol": 0.9}
{"conformer": "3", "shape": "C1-C2-C4-C5 98°; C2-C4-C5-C6 -161°; C6-C7-C8-C9 -145°; C8-C9-C10-C11 5°", "energy_above_the_lowest_kj_per_mol": 4.8}
{"conformer": "4", "shape": "C1-C2-C4-C5 -171°; C2-C4-C5-C6 -150°; C6-C7-C8-C9 -19°; C8-C9-C10-C11 124°", "energy_above_the_lowest_kj_per_mol": 7.8}
{"conformer": "5", "shape": "C1-C2-C4-C5 -171°; C2-C4-C5-C6 86°; C6-C7-C8-C9 -17°; C8-C9-C10-C11 -115°", "energy_above_the_lowest_kj_per_mol": 8.5}

CC(=O)C[C@H]1C[C@H]1/C=C\CC#N

{"conformer": "1", "shape": "C1-C2-C4-C5 169°; C2-C4-C5-C6 -158°; C6-C7-C8-C9 160°; C8-C9-C10-C11 -130°", "energy_above_the_lowest_kj_per_mol": 0.0}
{"conformer": "2", "shape": "C1-C2-C4-C5 171°; C2-C4-C5-C6 -146°; C6-C7-C8-C9 171°; C8-C9-C10-C11 119°", "energy_above_the_lowest_kj_per_mol": 1.3}
{"conformer": "3", "shape": "C1-C2-C4-C5 -68°; C2-C4-C5-C6 -158°; C6-C7-C8-C9 158°; C8-C9-C10-C11 5°", "energy_above_the_lowest_kj_per_mol": 6.4}
{"conformer": "4", "shape": "C1-C2-C4-C5 -174°; C2-C4-C5-C6 -152°; C6-C7-C8-C9 -42°; C8-C9-C10-C11 103°", "energy_above_the_lowest_kj_per_mol": 6.5}
{"conformer": "5", "shape": "C1-C2-C4-C5 -176°; C2-C4-C5-C6 90°; C6-C7-C8-C9 148°; C8-C9-C10-C11 -116°", "energy_above_the_lowest_kj_per_mol": 8.7}

CC(=O)C[C@H]1C[C@@H]1/C=C/CC#N

{"conformer": "1", "shape": "C1-C2-C4-C5 175°; C2-C4-C5-C6 -159°; C6-C7-C8-C9 -105°; C8-C9-C10-C11 0°", "energy_above_the_lowest_kj_per_mol": 0.0}
{"conformer": "2", "shape": "C1-C2-C4-C5 178°; C2-C4-C5-C6 -158°; C6-C7-C8-C9 -103°; C8-C9-C10-C11 -121°", "energy_above_the_lowest_kj_per_mol": 3.3}
{"conformer": "3", "shape": "C1-C2-C4-C5 -169°; C2-C4-C5-C6 89°; C6-C7-C8-C9 17°; C8-C9-C10-C11 -1°", "energy_above_the_lowest_kj_per_mol": 4.5}
{"conformer": "4", "shape": "C1-C2-C4-C5 179°; C2-C4-C5-C6 -153°; C6-C7-C8-C9 20°; C8-C9-C10-C11 -3°", "energy_above_the_lowest_kj_per_mol": 4.7}
{"conformer": "5", "shape": "C1-C2-C4-C5 -78°; C2-C4-C5-C6 -145°; C6-C7-C8-C9 -94°; C8-C9-C10-C11 -121°", "energy_above_the_lowest_kj_per_mol": 8.5}

CC(=O)C[C@H]1C[C@@H]1/C=C\CC#N

{"conformer": "1", "shape": "C1-C2-C4-C5 159°; C2-C4-C5-C6 -170°; C6-C7-C8-C9 -139°; C8-C9-C10-C11 -49°", "energy_above_the_lowest_kj_per_mol": 0.0}
{"conformer": "2", "shape": "C1-C2-C4-C5 -98°; C2-C4-C5-C6 -149°; C6-C7-C8-C9 -151°; C8-C9-C10-C11 92°", "energy_above_the_lowest_kj_per_mol": 5.0}
{"conformer": "3", "shape": "C1-C2-C4-C5 -171°; C2-C4-C5-C6 -148°; C6-C7-C8-C9 176°; C8-C9-C10-C11 -71°", "energy_above_the_lowest_kj_per_mol": 5.3}
{"conformer": "4", "shape": "C1-C2-C4-C5 -172°; C2-C4-C5-C6 -148°; C6-C7-C8-C9 178°; C8-C9-C10-C11 -70°", "energy_above_the_lowest_kj_per_mol": 5.3}
{"conformer": "5", "shape": "C1-C2-C4-C5 179°; C2-C4-C5-C6 -153°; C6-C7-C8-C9 50°; C8-C9-C10-C11 -112°", "energy_above_the_lowest_kj_per_mol": 12.9}

CC(=O)C[C@H]1C[C@H]1/C=C/Cc1ccccc1

{"conformer": "1", "shape": "C1-C2-C4-C5 -169°; C2-C4-C5-C6 -148°; C6-C7-C8-C9 -9°; C8-C9-C10-C11 -109°; C9-C10-C11-C12 -101°", "energy_above_the_lowest_kj_per_mol": 0.0}
{"conformer": "2", "shape": "C1-C2-C4-C5 175°; C2-C4-C5-C6 -146°; C6-C7-C8-C9 -3°; C8-C9-C10-C11 -103°; C9-C10-C11-C12 111°", "energy_above_the_lowest_kj_per_mol": 0.9}
{"conformer": "3", "shape": "C1-C2-C4-C5 -33°; C2-C4-C5-C6 -137°; C6-C7-C8-C9 -157°; C8-C9-C10-C11 0°; C9-C10-C11-C12 -101°", "energy_above_the_lowest_kj_per_mol": 2.4}
{"conformer": "4", "shape": "C1-C2-C4-C5 162°; C2-C4-C5-C6 -146°; C6-C7-C8-C9 -163°; C8-C9-C10-C11 114°; C9-C10-C11-C12 159°", "energy_above_the_lowest_kj_per_mol": 2.9}
{"conformer": "5", "shape": "C1-C2-C4-C5 177°; C2-C4-C5-C6 -151°; C6-C7-C8-C9 -22°; C8-C9-C10-C11 117°; C9-C10-C11-C12 110°", "energy_above_the_lowest_kj_per_mol": 7.2}

CC(=O)C[C@H]1C[C@H]1/C=C\Cc1ccccc1

{"conformer": "1", "shape": "C1-C2-C4-C5 149°; C2-C4-C5-C6 -155°; C6-C7-C8-C9 179°; C8-C9-C10-C11 -130°; C9-C10-C11-C12 -76°", "energy_above_the_lowest_kj_per_mol": 0.0}
{"conformer": "2", "shape": "C1-C2-C4-C5 164°; C2-C4-C5-C6 -147°; C6-C7-C8-C9 173°; C8-C9-C10-C11 110°; C9-C10-C11-C12 -46°", "energy_above_the_lowest_kj_per_mol": 3.5}
{"conformer": "3", "shape": "C1-C2-C4-C5 163°; C2-C4-C5-C6 -149°; C6-C7-C8-C9 171°; C8-C9-C10-C11 51°; C9-C10-C11-C12 -126°", "energy_above_the_lowest_kj_per_mol": 6.9}
{"conformer": "4", "shape": "C1-C2-C4-C5 71°; C2-C4-C5-C6 83°; C6-C7-C8-C9 169°; C8-C9-C10-C11 -73°; C9-C10-C11-C12 -61°", "energy_above_the_lowest_kj_per_mol": 7.6}
{"conformer": "5", "shape": "C1-C2-C4-C5 -83°; C2-C4-C5-C6 93°; C6-C7-C8-C9 -175°; C8-C9-C10-C11 -100°; C9-C10-C11-C12 -97°", "energy_above_the_lowest_kj_per_mol": 9.3}